**Enthalpies of homolysis of N#CCNC(=O)OCC(N)=O (computed, isolated molecules, 298.15 K, from a machine-learned potential, ±0.5 kcal/mol)**

bond	radicals formed	enthalpy of homolysis (kcal/mol)
C-C	[C]#N + [CH2]NC(=O)OCC(N)=O	110.0
C-N	[CH2]C#N + [NH]C(=O)OCC(N)=O	85.4
C-N	N#CC[NH] + NC(=O)CO[C]=O	101.9
C-O	N#CCN[C]=O + NC(=O)C[O]	98.6
C-O	N#CCNC([O])=O + [CH2]C(N)=O	86.8
C-C	[CH2]OC(=O)NCC#N + N[C]=O	86.1
C-N	N#CCNC(=O)OC[C]=O + [NH2]	100.1
C-H	N#C[CH]NC(=O)OCC(N)=O + [H]	86.1
N-H	N#CC[N]C(=O)OCC(N)=O + [H]	109.9
C-H	N#CCNC(=O)O[CH]C(N)=O + [H]	93.8
N-H	N#CCNC(=O)OCC([NH])=O + [H]	113.4